## Calculated enthalpies of isomers (isolated molecules, 298.15 K, machine-learned potential, ±0.3 kcal/mol)

### C12H25N3O3S

isomer: enthalpy above the lowest of these (kcal/mol)
NN[C@@H](O[C@@H]1SOC[C@@H]1CCCO)[C@@H]1CCCCN1: 7.6
NN[C@@H](O[C@@H]1SOC[C@H]1CCCO)[C@H]1CCCCN1: 1.4
NN[C@@H](O[C@@H]1SOC[C@@H]1CCCO)[C@H]1CCCCN1: 0.0
NN[C@@H](O[C@@H]1SOC[C@H]1CCCO)[C@@H]1CCCCN1: 2.1

### C9H12F2N4O3S4

CS[C@@]1(C(F)F)C[C@@H](NC(=O)c2ncns2)S[C@H]1S(N)(=O)=O: 1.3
CS[C@@]1(C(F)F)C[C@H](NC(=O)c2ncns2)S[C@H]1S(N)(=O)=O: 2.9
CS[C@@]1(C(F)F)C[C@H](NC(=O)c2ncns2)S[C@@H]1S(N)(=O)=O: 0.0
CS[C@@]1(C(F)F)C[C@@H](NC(=O)c2ncns2)S[C@@H]1S(N)(=O)=O: 0.6

### C8H12OSi

C=C/C=C(\[SiH3])C(=O)C1CC1: 30.2
C=C/C=C(\C(=C)C)C(=O)[SiH3]: 31.4
C#CC[C@@H]1CC[C@H]([SiH3])C1=O: 25.9
COC[SiH2]c1ccccc1: 0.0
CC#C[C@@H]1CC[C@H]([SiH3])C1=O: 24.3